# Enthalpies of homolysis (computed, isolated molecules, 298.15 K, from a machine-learned potential, ±1.8 kJ/mol)

## ClCCSCBr

| bond | radicals formed | enthalpy of homolysis (kJ/mol) |
| --- | --- | --- |
| C-Br | [CH2]SCCCl + [Br] | 260 |
| C-S | [S]CCCl + [CH2]Br | 303 |
| C-S | [CH2]CCl + [S]CBr | 312 |
| C-C | [CH2]Cl + [CH2]SCBr | 343 |
| C-Cl | [Cl] + [CH2]CSCBr | 346 |
| C-H | ClCCS[CH]Br + [H] | 386 |
| C-H | ClC[CH]SCBr + [H] | 390 |
| C-H | Cl[CH]CSCBr + [H] | 403 |

## ClCCSCc1ccco1

| bond | radicals formed | enthalpy of homolysis (kJ/mol) |
| --- | --- | --- |
| C-S | [S]CCCl + [CH2]c1ccco1 | 248 |
| C-S | [CH2]CCl + [S]Cc1ccco1 | 316 |
| C-C | [CH2]Cl + [CH2]SCc1ccco1 | 345 |
| C-H | ClCCS[CH]c1ccco1 + [H] | 351 |
| C-Cl | [Cl] + [CH2]CSCc1ccco1 | 353 |
| C-H | ClC[CH]SCc1ccco1 + [H] | 390 |
| C-H | Cl[CH]CSCc1ccco1 + [H] | 406 |
| C-C | [CH2]SCCCl + [c]1ccco1 | 440 |
| C-H | ClCCSCc1cc[c]o1 + [H] | 502 |
| C-H | ClCCSCc1c[c]co1 + [H] | 503 |
| C-H | ClCCSCc1[c]cco1 + [H] | 503 |

## ClCSCBr

| bond | radicals formed | enthalpy of homolysis (kJ/mol) |
| --- | --- | --- |
| C-Br | [CH2]SCCl + [Br] | 267 |
| C-S | [CH2]Cl + [S]CBr | 306 |
| C-S | [S]CCl + [CH2]Br | 311 |
| C-Cl | [Cl] + [CH2]SCBr | 323 |
| C-H | Cl[CH]SCBr + [H] | 393 |
| C-H | ClCS[CH]Br + [H] | 396 |

## ClCSCC1CC1

| bond | radicals formed | enthalpy of homolysis (kJ/mol) |
| --- | --- | --- |
| C-S | [CH2]Cl + [S]CC1CC1 | 303 |
| C-S | [S]CCl + [CH2]C1CC1 | 308 |
| C-Cl | [Cl] + [CH2]SCC1CC1 | 323 |
| C-H | Cl[CH]SCC1CC1 + [H] | 389 |
| C-C | [CH2]SCCl + [CH]1CC1 | 392 |
| C-H | ClCS[CH]C1CC1 + [H] | 392 |
| C-H | ClCSC[C]1CC1 + [H] | 449 |
| C-H | ClCSCC1[CH]C1 + [H] | 455 |